Bond lengths and angles, computed (isolated molecules, atoms numbered as in the SMILES, hydrogens last):

C=C[C@@]1(N)NC[C@@]2(Cl)OCC[C@@H]2[C@H]1NN:

bond	length (Å)
C1=C2	1.334
C2-C3	1.510
C3-N4	1.450
C3-N5	1.482
N5-C6	1.461
C6-C7	1.508
C7-Cl8	1.839
C7-O9	1.375
O9-C10	1.454
C10-C11	1.542
C11-C12	1.519
C12-C13	1.507
C13-N14	1.454
N14-N15	1.432
C13-C3	1.561
C12-C7	1.514
C1-H16	1.081
C1-H17	1.081
C2-H18	1.084
N4-H19	1.013
N4-H20	1.013
N5-H21	1.012
C6-H22	1.088
C6-H23	1.098
C10-H24	1.087
C10-H25	1.088
C11-H26	1.088
C11-H27	1.086
C12-H28	1.093
C13-H29	1.093
N14-H30	1.014
N15-H31	1.012
N15-H32	1.010

angle	value (degrees)
C1-C2-C3	125.8
C2-C3-N4	109.6
C2-C3-N5	110.4
C2-C3-C13	113.0
N4-C3-N5	109.5
N4-C3-C13	106.0
N5-C3-C13	108.2
C3-N5-C6	118.2
N5-C6-C7	107.4
C6-C7-Cl8	108.1
C6-C7-O9	114.6
C6-C7-C12	110.5
Cl8-C7-O9	108.4
Cl8-C7-C12	110.7

C=C[C@@]1(N)NC[C@]2(Cl)OCC[C@@H]2[C@@H]1NN:

bond	length (Å)
C1=C2	1.331
C2-C3	1.515
C3-N4	1.454
C3-N5	1.465
N5-C6	1.451
C6-C7	1.514
C7-Cl8	1.842
C7-O9	1.381
O9-C10	1.440
C10-C11	1.538
C11-C12	1.533
C12-C13	1.550
C13-N14	1.458
N14-N15	1.426
C13-C3	1.550
C12-C7	1.525
C1-H16	1.082
C1-H17	1.080
C2-H18	1.086
N4-H19	1.012
N4-H20	1.015
N5-H21	1.012
C6-H22	1.095
C6-H23	1.089
C10-H24	1.089
C10-H25	1.089
C11-H26	1.087
C11-H27	1.086
C12-H28	1.086
C13-H29	1.091
N14-H30	1.011
N15-H31	1.011
N15-H32	1.014

angle	value (degrees)
C1-C2-C3	127.3
C2-C3-N4	105.9
C2-C3-N5	112.7
C2-C3-C13	114.3
N4-C3-N5	105.3
N4-C3-C13	113.6
N5-C3-C13	104.8
C3-N5-C6	113.4
N5-C6-C7	109.1
C6-C7-Cl8	106.4
C6-C7-O9	111.6
C6-C7-C12	115.9
Cl8-C7-O9	109.0
Cl8-C7-C12	108.6

O=CC[C@@H](COC(F)(F)F)C1CCC1:

bond	length (Å)
O1=C2	1.208
C2-C3	1.503
C3-C4	1.526
C4-C5	1.515
C5-O6	1.445
O6-C7	1.335
C7-F8	1.338
C7-F9	1.340
C7-F10	1.323
C4-C11	1.518
C11-C12	1.546
C12-C13	1.544
C13-C14	1.544
C14-C11	1.547
C2-H15	1.105
C3-H16	1.093
C3-H17	1.095
C4-H18	1.095
C5-H19	1.087
C5-H20	1.090
C11-H21	1.090
C12-H22	1.092
C12-H23	1.088
C13-H24	1.087
C13-H25	1.088
C14-H26	1.092
C14-H27	1.088

angle	value (degrees)
O1-C2-C3	125.7
C2-C3-C4	117.0
C3-C4-C5	112.8
C3-C4-C11	112.5
C5-C4-C11	109.9
C4-C5-O6	107.1
C5-O6-C7	115.2
O6-C7-F8	112.8
O6-C7-F9	112.6
O6-C7-F10	108.4
F8-C7-F9	106.5
F8-C7-F10	108.2
F9-C7-F10	108.1
C4-C11-C12	118.1